# Vibrations (computed, isolated molecules, harmonic)

## O=C(O)[C@@]12CCCC[C@@H]3CNCS[C@@]31CC[C@H](F)C2, C14H22FNO2S

Frequencies (harmonic, cm-1): 47, 90, 110, 128, 135, 155, 175, 205, 224, 250, 265, 269, 293, 306, 334, 340, 350, 356, 366, 409, 431, 460, 481, 497, 509, 539, 577, 586, 626, 630, 678, 685, 742, 758, 795, 818, 823, 839, 857, 873, 904, 921, 940, 955, 990, 994, 1003, 1009, 1040, 1050, 1075, 1096, 1097, 1119, 1126, 1131, 1147, 1152, 1169, 1172, 1184, 1212, 1223, 1235, 1249, 1273, 1288, 1298, 1304, 1307, 1321, 1340, 1342, 1352, 1355, 1367, 1377, 1385, 1392, 1400, 1404, 1408, 1419, 1426, 1472, 1482, 1490, 1496, 1499, 1504, 1506, 1511, 1513, 1516, 1794, 3020, 3031, 3036, 3041, 3045, 3054, 3055, 3060, 3060, 3066, 3067, 3071, 3073, 3087, 3096, 3107, 3110, 3122, 3124, 3127, 3521, 3767
Zero-point energy: 936 kJ/mol
Entropy at 298.15 K (vibrations below 60 cm^-1 counted as 60): 533.2 J/(mol K)
Rotational constants (GHz): 0.467, 0.375, 0.269

## O=C(O)[C@@]12CCCCC[C@@H]1CCC2, C11H18O2

Frequencies (harmonic, cm-1): 13, 42, 129, 160, 189, 238, 271, 286, 314, 338, 377, 400, 429, 490, 499, 523, 582, 608, 670, 711, 768, 800, 825, 848, 874, 883, 892, 936, 942, 983, 988, 1000, 1025, 1041, 1054, 1078, 1088, 1120, 1133, 1157, 1174, 1190, 1219, 1235, 1253, 1268, 1284, 1300, 1310, 1326, 1332, 1349, 1355, 1359, 1379, 1388, 1393, 1400, 1405, 1414, 1485, 1490, 1490, 1494, 1498, 1502, 1509, 1514, 1800, 3012, 3014, 3018, 3019, 3036, 3038, 3039, 3044, 3057, 3065, 3066, 3071, 3088, 3095, 3096, 3102, 3109, 3770
Zero-point energy: 733 kJ/mol
Entropy at 298.15 K (vibrations below 60 cm^-1 counted as 60): 443.0 J/(mol K)
Rotational constants (GHz): 0.962, 0.824, 0.608

## O=C(O)[C@@]12CCCCC[C@@H]1CCCSC2, C12H20O2S

Frequencies (harmonic, cm-1): 73, 91, 108, 128, 138, 175, 188, 235, 262, 278, 281, 312, 335, 358, 375, 434, 448, 465, 496, 512, 564, 588, 632, 684, 720, 751, 778, 787, 811, 825, 849, 853, 886, 900, 931, 964, 984, 991, 1015, 1044, 1051, 1082, 1096, 1102, 1127, 1130, 1152, 1168, 1192, 1220, 1223, 1242, 1248, 1273, 1282, 1289, 1316, 1320, 1329, 1336, 1360, 1366, 1375, 1388, 1392, 1394, 1403, 1408, 1422, 1456, 1485, 1488, 1490, 1495, 1497, 1504, 1509, 1514, 1804, 3014, 3017, 3018, 3029, 3032, 3034, 3042, 3051, 3057, 3062, 3063, 3065, 3070, 3076, 3078, 3088, 3090, 3102, 3116, 3774
Zero-point energy: 814 kJ/mol
Entropy at 298.15 K (vibrations below 60 cm^-1 counted as 60): 486.3 J/(mol K)
Rotational constants (GHz): 0.785, 0.482, 0.373

## O=C(O)[C@@]12CCCCC[C@H]1CCCSC2, C12H20O2S

Frequencies (harmonic, cm-1): 57, 85, 100, 118, 150, 190, 217, 230, 248, 277, 290, 302, 334, 352, 362, 416, 438, 475, 493, 525, 580, 600, 607, 697, 717, 744, 754, 773, 808, 826, 858, 864, 881, 907, 931, 966, 983, 992, 1008, 1043, 1071, 1087, 1095, 1107, 1117, 1137, 1143, 1178, 1182, 1216, 1226, 1236, 1256, 1276, 1287, 1302, 1307, 1319, 1330, 1339, 1361, 1370, 1374, 1384, 1390, 1396, 1402, 1406, 1412, 1458, 1472, 1489, 1490, 1492, 1494, 1501, 1505, 1515, 1802, 2996, 3009, 3017, 3019, 3029, 3032, 3044, 3045, 3049, 3062, 3065, 3068, 3071, 3075, 3079, 3094, 3105, 3122, 3123, 3767
Zero-point energy: 813 kJ/mol
Entropy at 298.15 K (vibrations below 60 cm^-1 counted as 60): 488.5 J/(mol K)
Rotational constants (GHz): 0.714, 0.473, 0.407